## Tautomeric equilibria, computed (isolated molecules, 298.15 K, from a machine-learned potential, ±0.7 kcal/mol)

tautomer A	tautomer B	ΔH (A to B) (kcal/mol)	ΔG (A to B) (kcal/mol)	B at equilibrium (%)
OC(=CCc1ccccc1)c1cccc(Br)c1	O=C(CCc1ccccc1)c1cccc(Br)c1	-10.5	-10.2	>99